Computed positions (Å), relaxed positions (Å), forces (eV/Å, ±0.009) and work on the way back, half of force times distance (eV), distorted molecules. Atoms in the order of the SMILES, hydrogens last

## O=C[C@@H](/C=C/[SiH3])c1ccncc1

Positions:
O1 2.920 1.325 0.336
C2 2.287 0.524 0.976
C3 0.749 0.476 1.060
C4 0.140 1.618 0.173
C5 -0.841 1.502 -0.672
Si6 -1.518 2.933 -1.603
C7 0.312 -0.890 0.627
C8 -0.556 -1.602 1.421
C9 -0.981 -2.870 0.975
N10 -0.547 -3.458 -0.162
C11 0.286 -2.743 -0.896
C12 0.719 -1.498 -0.556
H13 2.778 -0.259 1.554
H14 0.531 0.639 2.067
H15 0.573 2.611 0.373
H16 -1.255 0.496 -0.871
H17 -0.816 4.171 -1.147
H18 -1.317 2.796 -3.060
H19 -2.959 3.091 -1.353
H20 -0.929 -1.239 2.280
H21 -1.646 -3.437 1.582
H22 0.602 -3.224 -1.837
H23 1.429 -0.986 -1.251

Relaxed positions:
O1 2.934 1.328 0.322
C2 2.292 0.531 0.955
C3 0.772 0.491 1.002
C4 0.165 1.610 0.198
C5 -0.838 1.491 -0.679
Si6 -1.518 2.946 -1.607
C7 0.305 -0.887 0.612
C8 -0.575 -1.615 1.403
C9 -0.976 -2.879 0.983
N10 -0.563 -3.451 -0.149
C11 0.285 -2.746 -0.904
C12 0.742 -1.476 -0.574
H13 2.788 -0.251 1.557
H14 0.517 0.643 2.058
H15 0.611 2.582 0.381
H16 -1.255 0.502 -0.852
H17 -0.810 4.162 -1.163
H18 -1.332 2.767 -3.060
H19 -2.964 3.095 -1.350
H20 -0.949 -1.208 2.333
H21 -1.662 -3.461 1.585
H22 0.613 -3.220 -1.819
H23 1.421 -0.953 -1.234

Forces:
O1 -0.060 -0.080 0.054
C2 -0.559 0.375 -0.221
C3 0.943 0.854 -3.271
C4 2.073 0.008 2.592
C5 -1.615 -1.192 -1.500
Si6 0.141 0.703 -0.111
C7 -0.094 0.051 0.222
C8 0.387 -2.363 -2.987
C9 0.994 0.389 -0.541
N10 -0.998 0.031 1.287
C11 0.052 -1.083 -1.172
C12 1.644 1.853 -0.835
H13 0.291 -0.306 0.240
H14 -0.649 0.239 1.725
H15 -0.084 -0.523 -0.059
H16 0.167 0.508 0.167
H17 -0.135 -0.271 -0.073
H18 -0.015 -0.077 0.012
H19 -0.111 -0.037 0.013
H20 -1.142 1.278 2.884
H21 -0.469 -0.412 0.276
H22 -0.038 0.408 0.562
H23 -0.721 -0.354 0.739

Work:
O1 -0.001
C2 0.002
C3 0.112
C4 0.058
C5 0.009
Si6 0.005
C7 -0.001
C8 0.039
C9 -0.001
N10 0.016
C11 0.006
C12 0.047
H13 0.001
H14 -0.003
H15 0.006
H16 0.003
H17 0.001
H18 0.001
H19 0.000
H20 0.108
H21 0.009
H22 0.006
H23 0.003

Sum of the work: 0.427 eV. Energy above the relaxed shape: 0.414 eV

## C#C[C@H]1C=C[C@H](C(N)=O)C=C1

Positions:
C1 -2.119 -2.974 1.788
C2 -1.215 -2.197 1.313
C3 -0.270 -1.510 0.646
C4 -0.643 -1.077 -0.717
C5 -0.614 0.191 -1.281
C6 -0.141 1.407 -0.398
C7 1.044 1.998 -0.916
N8 1.911 1.407 -1.725
O9 1.224 3.202 -0.667
C10 0.174 0.992 1.040
C11 0.168 -0.340 1.505
H12 -2.831 -3.518 2.281
H13 0.770 -2.142 0.479
H14 -1.064 -1.795 -1.452
H15 -0.982 0.474 -2.133
H16 -0.951 2.109 -0.209
H17 1.688 0.371 -1.872
H18 2.689 1.739 -2.109
H19 0.467 1.734 1.735
H20 0.515 -0.459 2.548

Relaxed positions:
C1 -2.082 -2.921 1.823
C2 -1.222 -2.268 1.288
C3 -0.183 -1.465 0.629
C4 -0.642 -1.036 -0.739
C5 -0.631 0.229 -1.157
C6 -0.149 1.380 -0.328
C7 1.050 2.122 -0.926
N8 1.836 1.393 -1.757
O9 1.282 3.279 -0.642
C10 0.225 0.964 1.066
C11 0.218 -0.297 1.491
H12 -2.840 -3.497 2.295
H13 0.689 -2.120 0.510
H14 -1.017 -1.818 -1.386
H15 -0.993 0.459 -2.152
H16 -0.928 2.144 -0.269
H17 1.666 0.414 -1.900
H18 2.689 1.805 -2.085
H19 0.530 1.760 1.732
H20 0.500 -0.528 2.510

Forces:
C1 5.568 4.767 -2.985
C2 -7.702 -6.983 4.066
C3 6.434 2.007 -1.719
C4 -1.302 2.034 -3.761
C5 2.341 -1.819 8.425
C6 -2.168 -3.901 1.338
C7 1.928 5.912 -0.747
N8 -4.459 -6.866 0.891
O9 0.032 -0.381 0.329
C10 -0.038 -4.552 0.255
C11 0.404 3.993 -0.817
H12 -1.300 -0.952 0.880
H13 -2.414 0.881 0.559
H14 0.382 -0.109 1.040
H15 -1.941 0.803 -5.029
H16 0.206 0.491 -0.981
H17 0.848 2.130 0.006
H18 3.421 2.158 -1.325
H19 0.257 0.815 0.320
H20 -0.499 -0.426 -0.745

Work:
C1 0.177
C2 0.224
C3 0.340
C4 0.082
C5 0.468
C6 0.108
C7 0.376
N8 0.201
O9 -0.010
C10 0.066
C11 0.102
H12 0.002
H13 0.116
H14 0.045
H15 0.052
H16 0.040
H17 0.036
H18 0.055
H19 0.018
H20 0.033

Sum of the work: 2.532 eV. Energy above the relaxed shape: 2.529 eV

## NC[C@@H]1C=CCC[C@@H]1CCO

Positions:
N1 -0.356 -1.235 2.143
C2 0.044 -1.756 0.731
C3 0.606 -0.711 0.011
C4 2.028 -0.069 0.430
C5 2.070 1.008 1.022
C6 1.241 2.220 1.084
C7 -0.264 1.654 0.482
C8 -0.032 0.458 -0.562
C9 -1.778 -0.047 -1.005
C10 -1.768 -0.885 -2.108
O11 -0.855 -0.279 -3.333
H12 0.404 -0.886 2.753
H13 -0.771 -2.052 2.578
H14 0.823 -2.524 0.869
H15 -0.728 -2.210 0.311
H16 0.973 -1.287 -0.866
H17 2.974 -0.906 0.616
H18 3.124 1.480 1.324
H19 0.929 2.673 1.789
H20 1.290 2.763 0.039
H21 -1.056 2.327 0.166
H22 -0.638 1.143 1.490
H23 0.286 0.904 -1.658
H24 -2.301 -0.446 -0.128
H25 -2.271 0.808 -1.237
H26 -2.766 -1.039 -2.469
H27 -1.073 -1.814 -2.008
H28 -1.268 0.382 -3.515

Relaxed positions:
N1 -0.320 -1.243 2.085
C2 0.138 -1.760 0.797
C3 0.753 -0.662 -0.080
C4 2.001 -0.140 0.579
C5 2.159 1.115 1.009
C6 1.103 2.172 0.877
C7 -0.267 1.574 0.581
C8 -0.179 0.492 -0.495
C9 -1.570 0.028 -0.911
C10 -1.591 -0.925 -2.095
O11 -0.971 -0.380 -3.253
H12 0.457 -0.810 2.570
H13 -0.643 -2.002 2.671
H14 0.891 -2.552 0.896
H15 -0.720 -2.204 0.292
H16 1.065 -1.171 -0.998
H17 2.811 -0.850 0.710
H18 3.103 1.402 1.457
H19 1.068 2.771 1.790
H20 1.393 2.861 0.079
H21 -0.947 2.361 0.246
H22 -0.690 1.140 1.487
H23 0.291 0.948 -1.373
H24 -2.074 -0.442 -0.061
H25 -2.167 0.909 -1.168
H26 -2.620 -1.221 -2.315
H27 -1.031 -1.833 -1.877
H28 -1.446 0.418 -3.494

Forces:
N1 -0.534 -1.032 -0.901
C2 2.717 0.480 7.421
C3 6.324 2.184 -5.121
C4 -0.217 -10.800 -0.846
C5 5.056 9.583 4.367
C6 -1.848 -6.189 -14.845
C7 0.659 -3.355 2.995
C8 -6.102 3.273 -1.880
C9 4.152 1.386 4.197
C10 4.182 -3.154 -4.622
O11 5.200 -12.920 5.660
H12 -0.312 -0.650 -1.061
H13 0.055 0.309 0.519
H14 -0.144 0.073 -0.144
H15 -3.683 -1.575 -1.747
H16 -0.175 0.310 -0.325
H17 -2.632 2.542 -0.988
H18 -1.486 -1.882 -0.256
H19 -2.533 5.998 9.455
H20 1.369 0.060 2.542
H21 0.536 0.535 -0.149
H22 0.135 0.769 -2.265
H23 -0.134 -1.553 2.997
H24 0.438 -0.233 -0.064
H25 -1.327 2.945 -0.567
H26 -0.247 -0.671 -0.686
H27 -1.995 1.162 0.056
H28 -7.452 12.405 -3.740

Work:
N1 0.021
C2 0.372
C3 0.751
C4 0.323
C5 0.709
C6 1.813
C7 0.281
C8 0.441
C9 0.681
C10 0.403
O11 0.577
H12 0.064
H13 0.035
H14 -0.008
H15 -0.003
H16 0.031
H17 0.239
H18 0.072
H19 0.123
H20 0.124
H21 0.032
H22 -0.001
H23 0.393
H24 0.047
H25 0.060
H26 -0.010
H27 -0.049
H28 0.847

Sum of the work: 8.370 eV. Energy above the relaxed shape: 8.795 eV